## Conformers (calculated, isolated molecules, atoms numbered as in the SMILES, hydrogens last, ±0.4 kJ/mol)

### NC(=O)[C@H]1CO[C@H](C(N)=O)C1

conformer: shape | relative energy (kJ/mol)
1: H12-N1-C2-O3 -5°; N1-C2-C4-C5 134°; O6-C7-C8-N9 8°; C7-C8-N9-H18 173° | 0.0
2: H12-N1-C2-O3 -175°; N1-C2-C4-C5 -41°; O6-C7-C8-N9 5°; C7-C8-N9-H18 174°; hydrogen bond N1-H···O6 2.13 Å | 0.7

### NC(=O)[C@H]1CO[C@@H](C(N)=O)C1

1: H12-N1-C2-O3 -174°; N1-C2-C4-C5 -91°; O6-C7-C8-N9 -36°; C7-C8-N9-H18 177°; hydrogen bond N1-H···O10 2.05 Å | 0.0
2: H12-N1-C2-O3 -7°; N1-C2-C4-C5 -132°; O6-C7-C8-N9 -19°; C7-C8-N9-H18 10°; hydrogen bond N1-H···O10 2.23 Å | 0.3
3: H12-N1-C2-O3 -176°; N1-C2-C4-C5 127°; O6-C7-C8-N9 5°; C7-C8-N9-H18 -7° | 7.6
4: H12-N1-C2-O3 180°; N1-C2-C4-C5 -50°; O6-C7-C8-N9 -5°; C7-C8-N9-H18 -171°; hydrogen bond N1-H···O6 2.26 Å | 7.9
5: H12-N1-C2-O3 5°; N1-C2-C4-C5 -44°; O6-C7-C8-N9 -8°; C7-C8-N9-H18 -13°; hydrogen bond N1-H···O6 2.24 Å | 7.9

### NC(=O)[C@H]1CO[C@@H](Cl)C1

1: H10-N1-C2-O3 180°; N1-C2-C4-C5 105° | 0.0
2: H10-N1-C2-O3 -6°; N1-C2-C4-C5 -170° | 1.0
3: H10-N1-C2-O3 160°; N1-C2-C4-C5 -21° | 3.0

### NC(=O)[C@H]1CO[C@H](F)C1

1: H10-N1-C2-O3 -177°; N1-C2-C4-C5 122° | 0.0
2: H10-N1-C2-O3 -175°; N1-C2-C4-C5 -45°; hydrogen bond N1-H···O6 2.23 Å | 2.2

### NC(=O)[C@H]1CO[C@H]([N+](=O)[O-])C1

1: H12-N1-C2-O3 180°; N1-C2-C4-C5 115°; O6-C7-N8-O9 153° | 0.0
2: H12-N1-C2-O3 -175°; N1-C2-C4-C5 -41°; O6-C7-N8-O9 155°; hydrogen bond N1-H···O6 2.20 Å | 5.8
3: H12-N1-C2-O3 -176°; N1-C2-C4-C5 79°; O6-C7-N8-O9 -31° | 6.1

### N[C@H]1C[C@@H](Br)CO1

conformer: shape; relative energy (kJ/mol)
1: H8-N1-C2-C3 -60°; 0.0
2: H8-N1-C2-C3 -178°; 0.6
3: H8-N1-C2-C3 174°; 9.6
4: H8-N1-C2-C3 78°; 16.2
5: H8-N1-C2-C3 -37°; 18.7